Enthalpies of isomers of C3H2N2O3S, calculated (isolated molecules, 298.15 K, ±1.7 kJ/mol):

| isomer | enthalpy above the lowest of these (kJ/mol) |
| --- | --- |
| O=C(O)c1noc(S)n1 | 145.2 |
| O=C(O)c1nc(O)ns1 | 0.0 |
| O=[N+]([O-])c1nscc1O | 354.9 |
| O=C(O)c1nnc(O)s1 | 74.9 |